Calculated electron affinities of radicals (isolated molecules, 298.15 K, ±0.5 kcal/mol):

{"radical": "CN(c1ccnc(Br)c1[N+](=O)[O-])C1CC2CC[N]CC2C1", "anion": "CN(c1ccnc(Br)c1[N+](=O)[O-])C1CC2CC[N-]CC2C1", "electron_affinity_kcal_per_mol": 32.8}
{"radical": "[O]C(=O)C1CCCCC1=O", "anion": "O=C([O-])C1CCCCC1=O", "electron_affinity_kcal_per_mol": 89.0}
{"radical": "O=C(O)[C]1CCCCC1=O", "anion": "O=C(O)[C-]1CCCCC1=O", "electron_affinity_kcal_per_mol": 69.2}
{"radical": "O=C[CH]C(=O)C1CO1", "anion": "O=C[CH-]C(=O)C1CO1", "electron_affinity_kcal_per_mol": 70.2}
{"radical": "O=CCC(=O)[C]1CO1", "anion": "O=CCC(=O)[C-]1CO1", "electron_affinity_kcal_per_mol": 43.7}
{"radical": "[C]#CC1C=CC(F)C=C1", "anion": "[C-]#CC1C=CC(F)C=C1", "electron_affinity_kcal_per_mol": 75.0}
{"radical": "[C]#CCC1CCC=C1S(C)(=O)=O", "anion": "[C-]#CCC1CCC=C1S(C)(=O)=O", "electron_affinity_kcal_per_mol": 79.9}
{"radical": "C#CCC1CCC=C1S([CH2])(=O)=O", "anion": "C#CCC1CCC=C1S([CH2-])(=O)=O", "electron_affinity_kcal_per_mol": 56.1}
{"radical": "[S]c1cc(-c2ccccc2)[nH]n1", "anion": "[S-]c1cc(-c2ccccc2)[nH]n1", "electron_affinity_kcal_per_mol": 52.4}
{"radical": "SC1=N[N]C(c2ccccc2)=C1", "anion": "Sc1cc(-c2ccccc2)[n-]n1", "electron_affinity_kcal_per_mol": 67.7}